Isomers (calculated, gas phase, 298.15 K, machine-learned potential, ±0.012 eV)

**C13H16O3**

isomer,enthalpy above the lowest of these (eV)
COc1ccc([C@@H]2CC[C@@H]2OC(C)=O)cc1,0.009
COc1ccc([C@@H]2CC[C@H]2OC(C)=O)cc1,0.000

**C10H12F3N5O2**

isomer,enthalpy above the lowest of these (eV)
CN(c1ncc(OC(F)(F)F)nn1)[C@H]1C[C@H](C(N)=O)C1,0.071
CN(c1ncc(OC(F)(F)F)nn1)[C@H]1C[C@@H](C(N)=O)C1,0.000